**Tautomeric equilibria, calculated (isolated molecules, 298.15 K, from a machine-learned potential, ±0.02 eV)**

tautomer A	tautomer B	ΔH (A to B) (eV)	ΔG (A to B) (eV)
CC(=O)c1cc2ccc(C(C)C)cc2o1	C=C(O)c1cc2ccc(C(C)C)cc2o1	0.487	0.510
CC(C)(C)N1CCC(C(N)=O)C1	CC(C)(C)N1CCC(C(=N)O)C1	0.463	0.494
CC(C)(C)N1CCC(C(N)=O)C1	CC(C)(C)N1CCC(=C(N)O)C1	1.089	1.070
C=CC(C#N)NC=CC	C=CC(C#N)N=CCC	-0.191	-0.197
NCc1cccc(C(=O)NCC(=O)O)c1	NCc1cccc(C(O)=NC=C(O)O)c1	1.328	1.289
NCc1cccc(C(=O)NCC(=O)O)c1	NCc1cccc(C(=O)NC=C(O)O)c1	0.806	0.806
NCc1cccc(C(=O)NCC(=O)O)c1	NCc1cccc(C(O)=NCC(=O)O)c1	0.550	0.546
C=CNC(=O)NP(C)C	CC=NC(=O)NP(C)C	0.028	0.028
C=CNC(=O)NP(C)C	C=CN=C(O)NP(C)C	0.729	0.753
C=CNC(=O)NP(C)C	C=CNC(O)=NP(C)C	0.589	0.594
C=CNC(=O)NP(C)C	CC=NC(O)=NP(C)C	0.717	0.702
O=C(CC(=O)C1CC1)B(O)O	OB(O)C(O)=CC(O)=C1CC1	0.891	0.872
O=C(CC(=O)C1CC1)B(O)O	O=C(CC(O)=C1CC1)B(O)O	0.996	0.990
O=C(CC(=O)C1CC1)B(O)O	O=C(C=C(O)B(O)O)C1CC1	-0.296	-0.280
O=C(CC(=O)C1CC1)B(O)O	O=C(C=C(O)C1CC1)B(O)O	-0.163	-0.137
CC(=O)OCC(=O)C=CCO	C=C(O)OCC(=O)C=CCO	1.212	1.247
CC(=O)OCC(=O)C=CCO	C=C(O)OC=C(O)C=CCO	1.475	1.476
CC(=O)OCC(=O)C=CCO	CC(=O)OC=C(O)C=CCO	0.310	0.299
N#CC1CC(=O)N(S)C1	N#CC1C=C(O)N(S)C1	0.930	0.951
NC(=O)CC=CCF	N=C(O)CC=CCF	0.493	0.512
NC(=O)CC=CCF	NC(O)=CC=CCF	0.769	0.772
CCc1cccc(NC(C)=O)n1	CC=C1CC=CC(NC(C)=O)=N1	1.205	1.189
CCc1cccc(NC(C)=O)n1	C=C(O)N=c1cccc(CC)[nH]1	1.500	1.529
CCc1cccc(NC(C)=O)n1	C=C(O)NC1=CC=CC(=CC)N1	2.158	2.157
CCc1cccc(NC(C)=O)n1	C=C(O)NC1=NC(=CC)CC=C1	1.951	1.977
COC(=O)CN(C)C(=O)CC1CC1	COC(O)=CN(C)C(O)=CC1CC1	1.995	1.996
COC(=O)CN(C)C(=O)CC1CC1	COC(=O)CN(C)C(O)=CC1CC1	0.929	0.955
COC(=O)CN(C)C(=O)CC1CC1	COC(O)=CN(C)C(=O)CC1CC1	0.954	0.978
CSC(CNC(C)=O)C(=O)NCO	CSC(CN=C(C)O)C(O)=NCO	1.259	1.298
CSC(CNC(C)=O)C(=O)NCO	CSC(CN=C(C)O)C(=O)NCO	0.702	0.723
CSC(CNC(C)=O)C(=O)NCO	C=C(O)NCC(SC)=C(O)NCO	1.942	1.997
CSC(CNC(C)=O)C(=O)NCO	C=C(O)NCC(SC)C(=O)NCO	1.191	1.219